Tautomers, calculated (isolated molecules, 298.15 K, ±0.5 kcal/mol)

tautomer A: tautomer B; ΔH (A to B) (kcal/mol); ΔG (A to B) (kcal/mol)
CN(CCN)C(=O)CN: CN(CCN)C(O)C=N; 22.0; 22.8
CN(CCN)C(=O)CN: CN(CCN)C(O)=CN; 20.5; 22.2
CN(CCN)C(=O)CS: CN(CCN)C(O)=CS; 18.1; 18.6
CN(CCN)C(=O)CS: CN(CCN)C(O)C=S; 28.5; 29.2
CN(CCO)C(=O)CC(F)(F)F: CN(CCO)C(O)=CC(F)(F)F; 19.8; 19.7
CN(CCO)C(=O)CC(N)=O: CN(CCO)C(O)=CC(=N)O; 24.2; 24.0
CN(CCO)C(=O)CC(N)=O: CN(CCO)C(=O)CC(=N)O; 14.1; 14.3
CN(CCO)C(=O)CC(N)=O: CN(CCO)C(=O)C=C(N)O; 10.6; 10.2
CN(CCO)C(=O)CC(N)=O: CN(CCO)C(O)=CC(N)=O; 9.3; 8.9
CN(CCO)C(=O)CC1CC1: CN(CCO)C(O)=CC1CC1; 21.9; 22.3
CN(CCO)C(=O)CC=O: CN(CCO)C(=O)C=CO; -1.5; -1.7
CN(CCO)C(=O)CC=O: CN(CCO)C(O)=CC=O; 1.4; 1.4